# Conformers, computed (isolated molecules, atoms numbered as in the SMILES, hydrogens last, ±0.1 kcal/mol)

## O=P(O)(O)O[C@H]1CCC[C@H](F)C1

{"conformer": "1", "shape": "O1-P2-O3-H13 -22°; O1-P2-O4-H14 -179°; O1-P2-O5-C6 -51°; P2-O5-C6-C7 88°; O5 on C6 axial; F11 on C10 equatorial", "delta_e_kcal_per_mol": 0.00}
{"conformer": "2", "shape": "O1-P2-O3-H13 -175°; O1-P2-O4-H14 6°; O1-P2-O5-C6 -49°; P2-O5-C6-C7 89°; O5 on C6 axial; F11 on C10 equatorial", "delta_e_kcal_per_mol": 0.70}
{"conformer": "3", "shape": "O1-P2-O3-H13 31°; O1-P2-O4-H14 15°; O1-P2-O5-C6 59°; P2-O5-C6-C7 -100°; O5 on C6 axial; F11 on C10 equatorial", "delta_e_kcal_per_mol": 3.05}
{"conformer": "4", "shape": "O1-P2-O3-H13 20°; O1-P2-O4-H14 28°; O1-P2-O5-C6 52°; P2-O5-C6-C7 106°", "delta_e_kcal_per_mol": 4.24}
{"conformer": "5", "shape": "O1-P2-O3-H13 19°; O1-P2-O4-H14 26°; O1-P2-O5-C6 52°; P2-O5-C6-C7 151°", "delta_e_kcal_per_mol": 4.60}

## O=P(O)(O)O[C@H]1CCC[C@@H](F)C1

{"conformer": "1", "shape": "O1-P2-O3-H13 103°; O1-P2-O4-H14 -18°; O1-P2-O5-C6 -22°; P2-O5-C6-C7 174°; O5 on C6 axial; F11 on C10 axial", "delta_e_kcal_per_mol": 0.00}
{"conformer": "2", "shape": "O1-P2-O3-H13 -26°; O1-P2-O4-H14 -28°; O1-P2-O5-C6 -49°; P2-O5-C6-C7 95°; O5 on C6 equatorial; F11 on C10 equatorial", "delta_e_kcal_per_mol": 1.36}
{"conformer": "3", "shape": "O1-P2-O3-H13 -44°; O1-P2-O4-H14 -21°; O1-P2-O5-C6 178°; P2-O5-C6-C7 119°; O5 on C6 equatorial; F11 on C10 equatorial", "delta_e_kcal_per_mol": 2.58}
{"conformer": "4", "shape": "O1-P2-O3-H13 31°; O1-P2-O4-H14 31°; O1-P2-O5-C6 39°; P2-O5-C6-C7 -77°; O5 on C6 equatorial; F11 on C10 equatorial", "delta_e_kcal_per_mol": 2.81}

## O=S(=O)(O)O[C@H]1CCC[C@H](c2ccccc2)C1

{"conformer": "1", "shape": "O1-S2-O4-H18 -29°; O1-S2-O5-C6 -175°; S2-O5-C6-C7 96°; C9-C10-C11-C12 -62°; O5 on C6 axial; C11 on C10 equatorial", "delta_e_kcal_per_mol": 0.00}
{"conformer": "2", "shape": "O1-S2-O4-H18 29°; O1-S2-O5-C6 174°; S2-O5-C6-C7 142°; C9-C10-C11-C12 -61°; O5 on C6 axial; C11 on C10 equatorial", "delta_e_kcal_per_mol": 0.15}
{"conformer": "3", "shape": "O1-S2-O4-H18 114°; O1-S2-O5-C6 -175°; S2-O5-C6-C7 101°; C9-C10-C11-C12 -58°; O5 on C6 axial; C11 on C10 equatorial", "delta_e_kcal_per_mol": 1.04}
{"conformer": "4", "shape": "O1-S2-O4-H18 -8°; O1-S2-O5-C6 -37°; S2-O5-C6-C7 143°; C9-C10-C11-C12 -59°; O5 on C6 axial; C11 on C10 equatorial", "delta_e_kcal_per_mol": 1.50}
{"conformer": "5", "shape": "O1-S2-O4-H18 -158°; O1-S2-O5-C6 69°; S2-O5-C6-C7 113°; C9-C10-C11-C12 -56°; O5 on C6 axial; C11 on C10 equatorial", "delta_e_kcal_per_mol": 1.78}

## O=[N+]([O-])[C@H]1CCC[C@H](C(F)(F)F)C1

{"conformer": "1", "shape": "O1-N2-C4-C5 -123°; C7-C8-C9-F10 -62°; N2 on C4 axial; C9 on C8 equatorial", "delta_e_kcal_per_mol": 0.00}
{"conformer": "2", "shape": "O1-N2-C4-C5 -83°; C7-C8-C9-F10 176°", "delta_e_kcal_per_mol": 4.92}
{"conformer": "3", "shape": "O1-N2-C4-C5 112°; C7-C8-C9-F10 56°", "delta_e_kcal_per_mol": 5.00}
{"conformer": "4", "shape": "O1-N2-C4-C5 -67°; C7-C8-C9-F10 -178°", "delta_e_kcal_per_mol": 5.77}

## O=[N+]([O-])[C@H]1CCC[C@@H](C(F)(F)F)C1

{"conformer": "1", "shape": "O1-N2-C4-C5 -63°; C7-C8-C9-F10 -178°; N2 on C4 equatorial; C9 on C8 equatorial", "delta_e_kcal_per_mol": 0.00}
{"conformer": "2", "shape": "O1-N2-C4-C5 9°; C7-C8-C9-F10 -57°; N2 on C4 axial; C9 on C8 axial", "delta_e_kcal_per_mol": 3.96}
{"conformer": "3", "shape": "O1-N2-C4-C5 -56°; C7-C8-C9-F10 -174°", "delta_e_kcal_per_mol": 5.47}
{"conformer": "4", "shape": "O1-N2-C4-C5 -107°; C7-C8-C9-F10 -62°", "delta_e_kcal_per_mol": 5.81}

## O=[N+]([O-])[C@H]1CCC[C@H](C2CC2)C1

{"conformer": "1", "shape": "O1-N2-C4-C5 119°; C7-C8-C9-C10 154°; N2 on C4 equatorial; C9 on C8 axial", "delta_e_kcal_per_mol": 0.00}
{"conformer": "2", "shape": "O1-N2-C4-C5 -139°; C7-C8-C9-C10 27°; N2 on C4 axial; C9 on C8 equatorial", "delta_e_kcal_per_mol": 1.15}
{"conformer": "3", "shape": "O1-N2-C4-C5 -52°; C7-C8-C9-C10 -124°; N2 on C4 equatorial; C9 on C8 axial", "delta_e_kcal_per_mol": 2.83}